**Tautomeric equilibria (calculated, isolated molecules, 298.15 K, from a machine-learned potential, ±3 kJ/mol)**

| tautomer A | tautomer B | ΔH (A to B) (kJ/mol) | ΔG (A to B) (kJ/mol) |
| --- | --- | --- | --- |
| NC(C=O)=C(O)NC=[N+]([O-])O | NC(C=O)C(=O)NC[N+](=O)[O-] | -80.8 | -82.4 |
| NC(=CO)C(=O)NC[N+](=O)[O-] | NC(C=O)C(=O)NC[N+](=O)[O-] | 3.6 | 1.6 |
| N=C(CO)C(=O)NC=[N+]([O-])O | NC(C=O)C(=O)NC[N+](=O)[O-] | -63.0 | -60.6 |
| NC(=CO)C(O)=NC=[N+]([O-])O | NC(C=O)C(=O)NC[N+](=O)[O-] | -78.7 | -81.1 |
| N=C(CO)C(O)=NCc1ccccc1 | NC(C=O)C(=O)NCc1ccccc1 | -65.7 | -65.6 |
| NC(=CO)C(O)=NCc1ccccc1 | NC(C=O)C(=O)NCc1ccccc1 | -72.6 | -71.1 |
| NC(C=O)C(O)=NCc1ccccc1 | NC(C=O)C(=O)NCc1ccccc1 | -57.5 | -58.4 |
| N=C(C=O)C(O)NCc1ccccc1 | NC(C=O)C(=O)NCc1ccccc1 | -105.1 | -106.4 |
| N=C(C=C(O)O)C(O)NCC(F)(F)F | NC(CC(=O)O)C(=O)NCC(F)(F)F | -134.2 | -137.1 |
| NC(C=C(O)O)C(=O)NCC(F)(F)F | NC(CC(=O)O)C(=O)NCC(F)(F)F | -90.4 | -91.2 |
| NC(C=C(O)O)=C(O)NCC(F)(F)F | NC(CC(=O)O)C(=O)NCC(F)(F)F | -182.1 | -183.4 |
| NC(CC(=O)O)=C(O)NCC(F)(F)F | NC(CC(=O)O)C(=O)NCC(F)(F)F | -111.7 | -111.4 |
| NC(CCO)C(O)=NCOc1ccccc1 | NC(CCO)C(=O)NCOc1ccccc1 | -51.4 | -52.8 |
| NC(=CCO)C(O)NCOc1ccccc1 | NC(CCO)C(=O)NCOc1ccccc1 | -111.0 | -107.8 |
| N=C(CCO)C(O)NCOc1ccccc1 | NC(CCO)C(=O)NCOc1ccccc1 | -91.5 | -93.3 |
| NC(CCO)=C(O)NCOc1ccccc1 | NC(CCO)C(=O)NCOc1ccccc1 | -101.6 | -97.5 |